**Electron affinities of radicals, computed (gas phase, 298.15 K, machine-learned potential, ±0.6 kcal/mol)**

radical: anion; electron affinity (kcal/mol)
COc1nc([O])cc(C)c1P(C)C: COc1nc([O-])cc(C)c1P(C)C; 65.4
COc1nc(S([NH])(=O)=O)c(NN)cc1C(F)F: COc1nc(S([NH-])(=O)=O)c(NN)cc1C(F)F; 87.0
COc1nc(S(N)(=O)=O)c([N]N)cc1C(F)F: COc1nc(S(N)(=O)=O)c([N-]N)cc1C(F)F; 47.2
COc1nc(S(N)(=O)=O)c(N[NH])cc1C(F)F: COc1nc(S(N)(=O)=O)c(N[NH-])cc1C(F)F; 31.6
COc1nc(SC#Cc2ccccc2)cnc1[N]C(Cl)CO: COc1nc(SC#Cc2ccccc2)cnc1[N-]C(Cl)CO; 70.0
COC1=N[N]C=N1: COc1nc[n-]n1; 68.6